Relaxed molecules, calculated positions (Å). Atoms in the order of the SMILES, hydrogens last

## O=NO[C@H]1C[C@H](C(F)(F)F)CO1

Bonds of each atom but hydrogen, with their lengths:
O1: N2 1.166
N2: O1 1.166, O3 1.439
O3: N2 1.439, C4 1.430
C4: O3 1.430, C5 1.517, O12 1.390, H13 1.086
C5: C4 1.517, C6 1.534, H14 1.089, H15 1.084
C6: C5 1.534, C7 1.504, C11 1.542, H16 1.088
C7: C6 1.504, F8 1.339, F9 1.340, F10 1.338
F8: C7 1.339
F9: C7 1.340
F10: C7 1.338
C11: C6 1.542, O12 1.428, H17 1.087, H18 1.089
O12: C4 1.390, C11 1.428

Double bond: O1=N2

18
O=NO[C@H]1C[C@H](C(F)(F)F)CO1
O -2.450 1.929 -2.925
N -1.600 2.151 -2.159
O -1.461 1.066 -1.224
C -0.333 1.326 -0.385
C -0.498 0.473 0.858
C 0.079 -0.875 0.407
C 0.911 -1.526 1.478
F 1.958 -0.771 1.834
F 1.398 -2.704 1.065
F 0.194 -1.756 2.584
C 0.906 -0.528 -0.847
O 0.845 0.892 -0.982
H -0.253 2.397 -0.222
H 0.109 0.901 1.654
H -1.529 0.410 1.187
H -0.713 -1.580 0.163
H 1.954 -0.803 -0.758
H 0.482 -1.004 -1.730

## C#C[C@H](C=C)O/C=C\CC(C)=O

Bonds of each atom but hydrogen, with their lengths:
C1: C2 1.205, H13 1.061
C2: C1 1.205, C3 1.466
C3: C2 1.466, C4 1.500, O6 1.429, H14 1.097
C4: C3 1.500, C5 1.329, H15 1.082
C5: C4 1.329, H16 1.080, H17 1.081
O6: C3 1.429, C7 1.367
C7: O6 1.367, C8 1.330, H18 1.085
C8: C7 1.330, C9 1.501, H19 1.080
C9: C8 1.501, C10 1.521, H20 1.088, H21 1.090
C10: C9 1.521, C11 1.507, O12 1.211
C11: C10 1.507, H22 1.089, H23 1.091, H24 1.085
O12: C10 1.211

Double bonds: C4=C5, C7=C8, C10=O12
Triple bond: C1#C2

24
C#C[C@H](C=C)O/C=C\CC(C)=O
C 1.440 0.714 -2.447
C 0.705 1.224 -1.639
C -0.215 1.799 -0.653
C 0.424 2.795 0.269
C 1.674 3.234 0.165
O -0.777 0.777 0.172
C -1.618 -0.074 -0.489
C -1.956 -1.255 0.021
C -1.412 -1.802 1.309
C -0.296 -2.790 1.008
C 1.048 -2.193 0.681
O -0.492 -3.985 1.017
H 2.085 0.268 -3.162
H -1.034 2.293 -1.191
H -0.233 3.155 1.050
H 2.059 3.969 0.856
H 2.334 2.873 -0.611
H -2.004 0.285 -1.437
H -2.643 -1.864 -0.548
H -2.188 -2.333 1.857
H -1.024 -0.987 1.920
H 0.944 -1.397 -0.055
H 1.459 -1.741 1.585
H 1.720 -2.965 0.320